# Bond dissociation enthalpy by substituent, calculated (isolated molecules, 298.15 K, ±0.03 eV)

substituent	molecule	product	bond dissociation enthalpy (eV)
H	Cc1cccc(C(C)(C)C)c1	Cc1[c]c(C(C)(C)C)ccc1 + [H]	4.819
ethyl	CCCc1cccc(C(C)(C)C)c1	CCCc1[c]c(C(C)(C)C)ccc1 + [H]	4.820
methoxymethyl	COCCc1cccc(C(C)(C)C)c1	COCCc1[c]c(C(C)(C)C)ccc1 + [H]	4.824
vinyl	C=CCc1cccc(C(C)(C)C)c1	C=CCc1[c]c(C(C)(C)C)ccc1 + [H]	4.827
carboxymethyl	CC(C)(C)c1cccc(CCC(=O)O)c1	CC(C)(C)c1[c]c(CCC(=O)O)ccc1 + [H]	4.829
phenyl	CC(C)(C)c1cccc(Cc2ccccc2)c1	CC(C)(C)c1[c]c(Cc2ccccc2)ccc1 + [H]	4.831
formyl	CC(C)(C)c1cccc(CC=O)c1	CC(C)(C)c1[c]c(CC=O)ccc1 + [H]	4.832
difluoromethyl	CC(C)(C)c1cccc(CC(F)F)c1	CC(C)(C)c1[c]c(CC(F)F)ccc1 + [H]	4.834
2-thienyl	CC(C)(C)c1cccc(Cc2cccs2)c1	CC(C)(C)c1[c]c(Cc2cccs2)ccc1 + [H]	4.842
trifluoromethoxy	CC(C)(C)c1cccc(COC(F)(F)F)c1	CC(C)(C)c1[c]c(COC(F)(F)F)ccc1 + [H]	4.848
hydroxy	CC(C)(C)c1cccc(CO)c1	CC(C)(C)c1[c]c(CO)ccc1 + [H]	4.856